**Geometry and vibrations of C(#C[C@H]1CCCC[C@@H]2CCCC[C@@H]21)c1cccc2ncccc12, C22H25N, calculated (gas phase, Å, at the energy minimum)**

Harmonic vibrations (cm^-1): 6, 21, 32, 54, 88, 102, 146, 163, 172, 180, 190, 216, 264, 283, 298, 317, 354, 368, 377, 389, 438, 440, 472, 481, 496, 501, 523, 528, 567, 574, 578, 587, 611, 663, 686, 758, 767, 791, 813, 818, 822, 835, 842, 853, 864, 869, 914, 929, 929, 946, 964, 973, 973, 990, 996, 999, 1003, 1039, 1044, 1060, 1073, 1087, 1098, 1108, 1111, 1117, 1130, 1147, 1161, 1166, 1185, 1203, 1226, 1226, 1243, 1261, 1263, 1276, 1289, 1294, 1305, 1312, 1324, 1331, 1342, 1347, 1360, 1368, 1372, 1376, 1385, 1388, 1390, 1394, 1401, 1413, 1422, 1424, 1437, 1485, 1489, 1492, 1495, 1499, 1503, 1509, 1514, 1519, 1537, 1616, 1635, 1652, 2285, 2990, 3010, 3014, 3016, 3022, 3029, 3031, 3032, 3035, 3048, 3049, 3062, 3065, 3069, 3071, 3074, 3081, 3087, 3097, 3162, 3187, 3189, 3203, 3206, 3214
Zero-point energy: 1100 kJ/mol
Entropy at 298.15 K (vibrations below 60 cm^-1 counted as 60): 590.7 J/(mol K)
Rotational constants (GHz): 0.491, 0.131, 0.107

48
C(#C[C@H]1CCCC[C@@H]2CCCC[C@@H]21)c1cccc2ncccc12
C 1.439 -0.528 -0.172
H 2.500 1.828 -1.302
H 2.024 3.464 2.140
C 1.237 3.592 1.392
H 4.513 -1.264 -1.140
C -0.852 -1.838 -0.609
C 4.149 0.232 0.340
H 1.024 3.597 -0.739
C -3.371 -4.397 -1.649
H 2.045 -0.239 -2.206
H 0.885 4.620 1.484
C 2.275 1.922 -0.236
C 0.563 1.176 1.477
H 2.375 -1.831 -1.581
H 4.310 2.367 0.149
C -4.550 -0.172 0.732
N -5.731 -2.093 -0.116
H 3.764 -0.434 1.112
H -1.225 -4.175 -1.808
H -5.497 -4.339 -1.338
H -2.423 -0.122 0.466
H -6.678 -0.553 0.824
C 3.889 -0.376 -1.038
C -2.145 -3.730 -1.455
C -2.096 -2.509 -0.816
C -4.536 -2.595 -0.542
C 2.419 -0.772 -1.330
C 0.190 -1.258 -0.403
C 3.577 1.644 0.518
H 4.237 0.325 -1.799
H 3.458 1.853 1.583
H 5.227 0.271 0.503
C -3.309 -1.915 -0.348
H -0.732 2.822 1.007
H -0.269 2.753 2.700
C 0.103 2.615 1.684
H -0.261 0.480 1.652
H -4.623 0.779 1.239
C -4.545 -3.847 -1.203
H -3.379 -5.352 -2.155
H 1.340 0.930 2.208
H 1.876 -0.937 0.742
C 1.803 3.364 -0.007
H 2.631 4.051 -0.197
H 0.318 1.225 -0.639
C -5.718 -0.931 0.494
C -3.345 -0.665 0.310
C 1.115 0.964 0.069